Reaction enthalpies from bond strengths, calculated (gas phase, 298.15 K, bond dissociation enthalpies in kJ/mol, ±2 kJ/mol):

NCCC=CC(=O)CC(=O)O + chloromethane, CCl → CCC(=O)C=CCCN + O=C(O)Cl: ΔH 5 kJ/mol
  broken: C-C in NCCC=CC(=O)CC(=O)O 362, C-Cl in chloromethane, CCl 350
  formed: C-C in CCC(=O)C=CCCN 355, C-Cl in O=C(O)Cl 352